## Bond dissociation enthalpies, calculated (gas phase, 298.15 K, some bonds left out, from a machine-learned potential, ±0.02 eV)

### CN(O)c1ccncn1

| bond | radicals formed | bond dissociation enthalpy (eV) |
| --- | --- | --- |
| N-O | C[N]c1ccncn1 + hydroxyl radical, [OH] | 2.507 |
| C-N | methyl radical, [CH3] + O[N]c1ccncn1 | 2.750 |
| O-H | CN([O])c1ccncn1 + hydrogen atom, [H] | 3.114 |
| C-N | C[N]O + [c]1ccncn1 | 3.573 |
| C-H | [CH2]N(O)c1ccncn1 + hydrogen atom, [H] | 4.102 |
| C-H | CN(O)c1c[c]ncn1 + hydrogen atom, [H] | 4.654 |
| C-H | CN(O)c1ccn[c]n1 + hydrogen atom, [H] | 4.700 |
| C-H | CN(O)c1[c]cncn1 + hydrogen atom, [H] | 4.973 |

### CN(O)c1ncccn1

| bond | radicals formed | bond dissociation enthalpy (eV) |
| --- | --- | --- |
| N-O | C[N]c1ncccn1 + hydroxyl radical, [OH] | 2.668 |
| C-N | methyl radical, [CH3] + O[N]c1ncccn1 | 2.888 |
| O-H | CN([O])c1ncccn1 + hydrogen atom, [H] | 3.333 |
| C-N | C[N]O + [c]1ncccn1 | 3.724 |
| C-H | [CH2]N(O)c1ncccn1 + hydrogen atom, [H] | 3.986 |
| C-H | CN(O)c1n[c]ccn1 + hydrogen atom, [H] | 4.621 |
| C-H | CN(O)c1nc[c]cn1 + hydrogen atom, [H] | 5.041 |

### CN(O)c1nnc(C#N)n1C(CP(C)C)NN

| bond | radicals formed | bond dissociation enthalpy (eV) |
| --- | --- | --- |
| C-N | methyl radical, [CH3] + CP(C)CC(NN)n1c(C#N)nnc1[N]O | 2.716 |
| C-N | CN(O)C1=NN=C(C#N)[N]1 + CP(C)C[CH]NN | 2.774 |
| C-N | CN(O)c1nnc(C#N)n1[CH]CP(C)C + [NH]N | 2.829 |
| N-N | CN(O)c1nnc(C#N)n1C([NH])CP(C)C + amino radical, [NH2] | 2.951 |
| O-H | CN([O])c1nnc(C#N)n1C(CP(C)C)NN + hydrogen atom, [H] | 3.188 |
| C-P | [CH2]C(NN)n1c(C#N)nnc1N(C)O + C[P]C | 3.222 |
| C-P | C[P]CC(NN)n1c(C#N)nnc1N(C)O + methyl radical, [CH3] | 3.270 |
| C-C | CN(O)c1nnc(C#N)n1[CH]NN + [CH2]P(C)C | 3.456 |
| N-H | CN(O)c1nnc(C#N)n1C(CP(C)C)N[NH] + hydrogen atom, [H] | 3.546 |
| N-H | CN(O)c1nnc(C#N)n1C(CP(C)C)[N]N + hydrogen atom, [H] | 3.611 |
| C-N | C[N]O + CP(C)CC(NN)n1[c]nnc1C#N | 3.883 |
| C-H | CN(O)c1nnc(C#N)n1[C](CP(C)C)NN + hydrogen atom, [H] | 3.998 |
| C-H | CN(O)c1nnc(C#N)n1C([CH]P(C)C)NN + hydrogen atom, [H] | 4.183 |
| C-H | [CH2]P(C)CC(NN)n1c(C#N)nnc1N(C)O + hydrogen atom, [H] | 4.209 |
| C-H | [CH2]N(O)c1nnc(C#N)n1C(CP(C)C)NN + hydrogen atom, [H] | 4.226 |
| C-C | CN(O)c1nn[c]n1C(CP(C)C)NN + [C]#N | 5.874 |

### CN(OC=NO)c1ccc(C(=O)Nc2nnno2)o1

| bond | radicals formed | bond dissociation enthalpy (eV) |
| --- | --- | --- |
| N-O | C[N]c1ccc(C(=O)Nc2nnno2)o1 + [O]C=NO | 0.264 |
| C-N | methyl radical, [CH3] + O=C(Nc1nnno1)c1ccc([N]OC=NO)o1 | 2.591 |
| C-O | CN([O])c1ccc(C(=O)Nc2nnno2)o1 + [CH]=NO | 2.807 |
| N-O | CN(OC=[N])c1ccc(C(=O)Nc2nnno2)o1 + hydroxyl radical, [OH] | 2.824 |
| O-H | CN(OC=N[O])c1ccc(C(=O)Nc2nnno2)o1 + hydrogen atom, [H] | 3.910 |
| C-N | CN(OC=NO)c1ccc([C]=O)o1 + [NH]c1nnno1 | 3.939 |
| C-N | C[N]OC=NO + O=C(Nc1nnno1)c1cc[c]o1 | 3.986 |
| C-H | [CH2]N(OC=NO)c1ccc(C(=O)Nc2nnno2)o1 + hydrogen atom, [H] | 4.255 |
| C-H | CN(O[C]=NO)c1ccc(C(=O)Nc2nnno2)o1 + hydrogen atom, [H] | 4.654 |
| N-H | CN(OC=NO)c1ccc(C(=O)[N]c2nnno2)o1 + hydrogen atom, [H] | 4.677 |
| C-C | CN(OC=NO)c1cc[c]o1 + O=[C]Nc1nnno1 | 4.936 |
| C-H | CN(OC=NO)c1c[c]c(C(=O)Nc2nnno2)o1 + hydrogen atom, [H] | 5.258 |
| C-H | CN(OC=NO)c1[c]cc(C(=O)Nc2nnno2)o1 + hydrogen atom, [H] | 5.259 |